Proton affinities (calculated, isolated molecules, 298.15 K, machine-learned potential, ±0.5 kcal/mol)

**CP(C)c1ncon1**

| ion formed | atom | proton affinity (kcal/mol) |
| --- | --- | --- |
| C[PH+](C)c1ncon1 | P | 216.0 |
| CP(C)c1noc[nH+]1 | N | 204.5 |
| CP(C)c1nco[nH+]1 | N | 200.9 |

**CCC=CCN(C)C**

| ion formed | atom | proton affinity (kcal/mol) |
| --- | --- | --- |
| CCC=CC[NH+](C)C | N | 231.7 |

**C#Cc1sc(O)cc1F**

| ion formed | atom | proton affinity (kcal/mol) |
| --- | --- | --- |
| C#Cc1sc([OH2+])cc1F | O | 164.9 |